Calculated isomers (gas phase, 298.15 K, ±0.9 kJ/mol)

**C6H13NO2S**

isomer: relative enthalpy (kJ/mol)
OCC[C@H]1NC[C@H](S)CO1: 3.0
OCC[C@H]1NC[C@@H](S)CO1: 0.0

**C14H15FO**

C=CC[C@H]1CC[C@@H](c2ccc(F)cc2)C1=O: 0.3
C=CC[C@H]1CC[C@H](c2ccc(F)cc2)C1=O: 0.0

**C4H9ClN2O**

NC/C(CCCl)=N\O: 5.2
NC/C(CCCl)=N/O: 0.0

**C8H9N**

C=C(C)/C=C\C=C/C#N: 19.8
C=C(C)/C=C/C=C\C#N: 0.0
C=C(C)/C=C/C=C/C#N: 2.1
C=C(C)/C=C\C=C\C#N: 19.9

**C10H11FOS**

C[S@](=O)[C@@H]1C[C@H]1c1ccc(F)cc1: 0.0
C[S@](=O)[C@@H]1C[C@@H]1c1ccc(F)cc1: 5.0
C[S@](=O)[C@H]1C[C@@H]1c1ccc(F)cc1: 0.1
C[S@](=O)[C@H]1C[C@H]1c1ccc(F)cc1: 9.4

**C5H7FO**

C/C(=C\C=O)CF: 0.0
OCCC=C=CF: 123.4
COCC=C=CF: 171.9

**C6H9NO**

N[C@H]1C[C@H]1/C=C\C=O: 11.6
N[C@H]1C[C@@H]1/C=C/C=O: 3.2
N[C@H]1C[C@H]1/C=C/C=O: 0.0
N[C@H]1C[C@@H]1/C=C\C=O: 10.2

**C13H14F3N**

C=C[C@H](N/C=C\C)c1ccc(C(F)(F)F)cc1: 4.8
C=C[C@H](N/C=C/C)c1ccc(C(F)(F)F)cc1: 0.0